**Electron affinities of radicals (calculated, gas phase, 298.15 K, ±2 kJ/mol)**

radical: anion; electron affinity (kJ/mol)
- [C]#CCCNOC(C)=O: [C-]#CCCNOC(C)=O; 308
- C#CCC[N]OC(C)=O: C#CCC[N-]OC(C)=O; 152
- C#CCCNOC([CH2])=O: C#CCCNOC([CH2-])=O; 210
- C=C(C)C[N]OC(C)=O: C=C(C)C[N-]OC(C)=O; 142
- [CH2]C(=O)ONCC(=C)C: C=C(C)CNOC([CH2-])=O; 199
- C=CCC[N]OC(C)=O: C=CCC[N-]OC(C)=O; 135
- [CH2]C(=O)ONCCC=C: C=CCCNOC([CH2-])=O; 204